# Computed reaction enthalpies from bond strengths (isolated molecules, 298.15 K, bond dissociation enthalpies in kcal/mol, ±0.5 kcal/mol)

CNC1CNCSC1 + CCl → CC1CNCSC1 + CNCl
Broken: C-N in CNC1CNCSC1 82.1, C-Cl in CCl 83.6
Formed: C-C in CC1CNCSC1 89.0, N-Cl in CNCl 59.5
ΔH = 165.7 - 148.5 = 17.2 kcal/mol